Calculated conformers of ON[C@@H](C1CC1)C(F)(F)F (isolated molecules, atoms numbered as in the SMILES, hydrogens last, from a machine-learned potential, ±0.1 kcal/mol):

conformer: shape | energy above the lowest (kcal/mol)
- 1: H11-O1-N2-C3 113°; O1-N2-C3-C4 150°; N2-C3-C4-C5 -83°; N2-C3-C7-F8 -69° | 0.00
- 2: H11-O1-N2-C3 -117°; O1-N2-C3-C4 76°; N2-C3-C4-C5 -88°; N2-C3-C7-F8 -67° | 1.34
- 3: H11-O1-N2-C3 -118°; O1-N2-C3-C4 -46°; N2-C3-C4-C5 -81°; N2-C3-C7-F8 52° | 1.56
- 4: H11-O1-N2-C3 127°; O1-N2-C3-C4 69°; N2-C3-C4-C5 -152°; N2-C3-C7-F8 -178° | 2.08
- 5: H11-O1-N2-C3 -126°; O1-N2-C3-C4 173°; N2-C3-C4-C5 -78°; N2-C3-C7-F8 -176° | 2.36

18
ON[C@@H](C1CC1)C(F)(F)F conformer 1, 0.00 kcal/mol
O 0.41 -0.72 -2.66
N 0.83 -0.86 -1.29
C 0.18 0.18 -0.50
C -0.02 -0.31 0.91
C -1.22 -1.17 1.19
C -1.15 0.24 1.73
C 1.04 1.43 -0.51
F 2.18 1.26 0.17
F 0.39 2.46 0.04
F 1.38 1.79 -1.76
H 1.22 -0.46 -3.10
H 0.42 -1.74 -1.01
H -0.79 0.46 -0.94
H 0.89 -0.56 1.43
H -1.91 -1.35 0.38
H -1.11 -1.98 1.88
H -1.77 0.98 1.27
H -0.98 0.37 2.78

18
ON[C@@H](C1CC1)C(F)(F)F conformer 2, 1.34 kcal/mol
O -0.11 1.49 1.96
N -0.46 1.68 0.58
C 0.22 0.63 -0.17
C -0.48 -0.69 -0.01
C -0.11 -1.58 1.14
C 0.29 -1.96 -0.26
C 0.24 1.06 -1.63
F -0.97 1.09 -2.18
F 0.77 2.29 -1.77
F 0.99 0.23 -2.36
H -0.96 1.30 2.37
H -0.02 2.57 0.36
H 1.27 0.54 0.13
H -1.52 -0.67 -0.31
H -0.90 -2.14 1.61
H 0.67 -1.22 1.80
H 1.33 -1.86 -0.53
H -0.24 -2.77 -0.74

18
ON[C@@H](C1CC1)C(F)(F)F conformer 3, 1.56 kcal/mol
O 0.35 1.19 2.08
N -0.86 0.67 1.51
C -0.51 -0.24 0.42
C 0.54 0.28 -0.53
C 0.10 1.23 -1.61
C 0.52 -0.16 -1.96
C -0.14 -1.60 0.99
F -1.08 -2.06 1.81
F -0.00 -2.50 0.00
F 1.01 -1.58 1.67
H 0.31 0.87 2.98
H -1.29 1.48 1.09
H -1.44 -0.41 -0.13
H 1.50 0.47 -0.08
H 0.76 2.05 -1.86
H -0.96 1.47 -1.67
H -0.25 -0.86 -2.26
H 1.47 -0.30 -2.46

18
ON[C@@H](C1CC1)C(F)(F)F conformer 4, 2.08 kcal/mol
O 2.25 -0.15 -0.91
N 1.00 -0.64 -1.41
C 0.05 -0.62 -0.30
C -0.34 0.75 0.18
C -0.76 0.94 1.61
C 0.56 1.48 1.14
C -1.16 -1.41 -0.76
F -2.11 -1.43 0.17
F -1.69 -0.87 -1.87
F -0.85 -2.68 -1.05
H 2.86 -0.85 -1.18
H 0.72 0.08 -2.08
H 0.50 -1.19 0.51
H -0.86 1.35 -0.56
H -0.75 0.07 2.25
H -1.55 1.64 1.81
H 1.46 0.97 1.44
H 0.66 2.54 1.01